# Computed bonds broken and formed (isolated molecules, 298.15 K, bond dissociation enthalpies in kcal/mol, ±0.5 kcal/mol)

NC(=O)C(N)C(=O)NCBr + [H][H] (hydrogen) -> CNC(=O)C(N)C(N)=O + Br (hydrogen bromide): ΔH -13.0 kcal/mol
  broken: C-Br in NC(=O)C(N)C(=O)NCBr 63.5, H-H in [H][H] (hydrogen) 104.1
  formed: C-H in CNC(=O)C(N)C(N)=O 93.4, Br-H in Br (hydrogen bromide) 87.2